## Vibrations (computed, gas phase, harmonic)

### C=C[C@@H](S/C=C\OC(C)=O)S(C)(=O)=O, C8H12O4S2

Frequencies (harmonic, cm-1): 14, 32, 47, 54, 64, 76, 86, 123, 160, 166, 201, 211, 229, 258, 290, 338, 372, 382, 415, 469, 502, 534, 594, 598, 617, 664, 725, 760, 778, 791, 828, 935, 952, 964, 965, 974, 982, 1003, 1003, 1072, 1095, 1151, 1173, 1204, 1234, 1240, 1254, 1327, 1350, 1351, 1376, 1411, 1454, 1459, 1462, 1480, 1486, 1681, 1684, 1824, 3065, 3068, 3081, 3142, 3152, 3166, 3186, 3188, 3190, 3210, 3242, 3248
Zero-point energy: 514 kJ/mol
Entropy at 298.15 K (vibrations below 60 cm^-1 counted as 60): 555.6 J/(mol K)
Rotational constants (GHz): 1.183, 0.239, 0.226

### C=C[C@@H](S/C=C/OC(F)(F)F)C(=O)O, C7H7F3O3S

Frequencies (harmonic, cm-1): 15, 28, 44, 57, 60, 84, 114, 148, 191, 218, 248, 281, 324, 370, 395, 445, 474, 478, 588, 606, 625, 633, 674, 687, 714, 810, 829, 857, 914, 929, 937, 948, 996, 1018, 1136, 1155, 1175, 1214, 1227, 1238, 1278, 1280, 1320, 1324, 1353, 1405, 1466, 1687, 1690, 1806, 3106, 3149, 3188, 3191, 3218, 3244, 3769
Zero-point energy: 367 kJ/mol
Entropy at 298.15 K (vibrations below 60 cm^-1 counted as 60): 520.3 J/(mol K)
Rotational constants (GHz): 1.167, 0.253, 0.242

### C=C[C@@H](S/C=C/OC(F)(F)F)[Si](C)(C)C, C9H15F3OSSi

Frequencies (harmonic, cm-1): 15, 20, 28, 39, 62, 77, 96, 117, 138, 142, 147, 156, 164, 176, 202, 212, 246, 262, 289, 309, 331, 375, 408, 452, 485, 598, 622, 636, 646, 677, 682, 683, 704, 714, 761, 783, 814, 821, 852, 867, 869, 883, 923, 927, 938, 958, 1020, 1119, 1134, 1145, 1210, 1231, 1247, 1275, 1290, 1292, 1298, 1320, 1322, 1346, 1453, 1456, 1459, 1460, 1468, 1469, 1477, 1673, 1684, 3028, 3029, 3029, 3031, 3109, 3110, 3112, 3115, 3118, 3119, 3141, 3150, 3181, 3217, 3237
Zero-point energy: 591 kJ/mol
Entropy at 298.15 K (vibrations below 60 cm^-1 counted as 60): 610.5 J/(mol K)
Rotational constants (GHz): 0.992, 0.169, 0.161

### C=C[C@@H](S/C=C/OC(F)(F)F)c1ccco1, C10H9F3O2S

Frequencies (harmonic, cm-1): 17, 24, 37, 42, 63, 77, 101, 120, 157, 169, 245, 266, 314, 336, 366, 383, 427, 452, 484, 608, 614, 623, 636, 674, 685, 750, 767, 803, 822, 830, 855, 881, 900, 926, 934, 940, 943, 970, 1019, 1031, 1099, 1145, 1147, 1183, 1195, 1212, 1234, 1242, 1275, 1276, 1304, 1321, 1322, 1345, 1422, 1459, 1546, 1638, 1682, 1686, 3086, 3144, 3179, 3183, 3217, 3240, 3258, 3269, 3293
Zero-point energy: 460 kJ/mol
Entropy at 298.15 K (vibrations below 60 cm^-1 counted as 60): 541.4 J/(mol K)
Rotational constants (GHz): 1.195, 0.167, 0.160

### C=C[C@@H](S/C=C\OC(F)(F)F)c1ccco1, C10H9F3O2S

Frequencies (harmonic, cm-1): 11, 20, 40, 44, 49, 84, 102, 121, 162, 171, 213, 275, 330, 370, 415, 421, 441, 479, 556, 608, 614, 623, 632, 677, 699, 731, 750, 762, 805, 815, 831, 881, 891, 900, 927, 937, 941, 971, 1019, 1031, 1092, 1098, 1146, 1183, 1197, 1208, 1237, 1245, 1271, 1277, 1306, 1320, 1322, 1385, 1423, 1459, 1547, 1640, 1684, 1689, 3084, 3142, 3180, 3191, 3232, 3239, 3260, 3270, 3295
Zero-point energy: 460 kJ/mol
Entropy at 298.15 K (vibrations below 60 cm^-1 counted as 60): 538.6 J/(mol K)
Rotational constants (GHz): 0.980, 0.185, 0.167